## Bonds broken and formed (calculated, gas phase, 298.15 K, bond dissociation enthalpies in kcal/mol, ±0.4 kcal/mol)

C#CC1COO1 + [H][H] → C#C + C1COO1
Broken: C-C in C#CC1COO1 119.7, H-H in [H][H] 104.1
Formed: C-H in C#C 133.2, C-H in C1COO1 95.7
ΔH = 223.8 - 228.9 = -5.1 kcal/mol

C1COO1 + C → CC1COO1 + [H][H]
Broken: C-H in C1COO1 95.7, C-H in C 104.7
Formed: C-C in CC1COO1 89.5, H-H in [H][H] 104.1
ΔH = 200.4 - 193.6 = 6.8 kcal/mol